**Bonds broken and formed (computed, gas phase, 298.15 K, bond dissociation enthalpies in kcal/mol, from a machine-learned potential, ±0.5 kcal/mol)**

C=NCC(F)(F)F + N -> NCC(F)(F)F + C=N: ΔH 3.9 kcal/mol
  broken: C-N in C=NCC(F)(F)F 73.9, N-H in N 107.2
  formed: C-N in NCC(F)(F)F 89.4, N-H in C=N 87.8